# Bonds broken and formed, calculated (gas phase, 298.15 K, bond dissociation enthalpies in kJ/mol, from a machine-learned potential, ±2 kJ/mol)

CSCNCC(=O)O + hydrogen fluoride, F → O=C(O)CNF + dimethyl sulfide, CSC
Broken: N-C in CSCNCC(=O)O 326, F-H in hydrogen fluoride, F 570
Formed: N-F in O=C(O)CNF 292, C-H in dimethyl sulfide, CSC 391
ΔH = 896 - 683 = 213 kJ/mol